**Reaction enthalpies from bond strengths, calculated (isolated molecules, 298.15 K, bond dissociation enthalpies in kcal/mol, ±0.6 kcal/mol)**

CSc1ccc(C(=O)O)[nH]1 + hydrogen bromide, Br → bromomethane, CBr + O=C(O)c1ccc(S)[nH]1
Broken: C-S in CSc1ccc(C(=O)O)[nH]1 60.2, Br-H in hydrogen bromide, Br 87.2
Formed: C-Br in bromomethane, CBr 70.2, S-H in O=C(O)c1ccc(S)[nH]1 73.3
ΔH = 147.4 - 143.5 = 3.9 kcal/mol

COC=C(c1ccncc1)C1CC1 + hydrogen bromide, Br → bromocyclopropane, BrC1CC1 + COC=Cc1ccncc1
Broken: C-C in COC=C(c1ccncc1)C1CC1 103.3, Br-H in hydrogen bromide, Br 87.2
Formed: C-Br in bromocyclopropane, BrC1CC1 77.5, C-H in COC=Cc1ccncc1 106.3
ΔH = 190.5 - 183.8 = 6.7 kcal/mol